# Tautomers, computed (isolated molecules, 298.15 K, machine-learned potential, ±0.4 kcal/mol)

tautomer A: tautomer B, ΔH (A to B) (kcal/mol), ΔG (A to B) (kcal/mol)
- C=CNC(C=C)CF: C=CC(CF)N=CC, -5.3, -6.3
- C=CNC(C=C)CN: C=CC(CN)N=CC, -4.7, -5.7
- C=CNC(C=C)OC: C=CC(N=CC)OC, -3.7, -4.2
- C=CNC(C=C)S(C)=O: C=CC(N=CC)S(C)=O, -6.4, -7.0